Calculated enthalpies of isomers (gas phase, 298.15 K):

C18H25N3O3 (±0.015 eV):

isomer	enthalpy above the lowest of these (eV)
COC(=O)[C@H]1CCC[C@H](CNc2cncc3c2CCNC3)[C@@H]1C=O	0.000
COC(=O)[C@H]1CCC[C@@H](CNc2cncc3c2CCNC3)[C@@H]1C=O	0.007
COC(=O)[C@H]1CCC[C@@H](CNc2cncc3c2CCNC3)[C@H]1C=O	0.043
COC(=O)[C@H]1CCC[C@H](CNc2cncc3c2CCNC3)[C@H]1C=O	0.045

C5H11NO2 (±0.008 eV):

isomer	enthalpy above the lowest of these (eV)
CO/C=N/CCOC	0.000
CO/C=N\CCOC	0.197

C4H7ClSi (±0.007 eV):

isomer	enthalpy above the lowest of these (eV)
[SiH3]/C=C/C=C\Cl	0.000
[SiH3]/C=C/C=C/Cl	0.006
[SiH3]/C=C\C=C/Cl	0.070
[SiH3]/C=C\C=C\Cl	0.078

C15H23N (±0.03 eV):

isomer	enthalpy above the lowest of these (eV)
CN(C)[C@H]1CCCC[C@@H]1Cc1ccccc1	0.000
CN(/C=C/C(C)(C)C)CCc1ccccc1	0.431